# Calculated conformers (gas phase, atoms numbered as in the SMILES, hydrogens last, machine-learned potential, ±0.004 eV)

## CC#C[C@@H]1CC[C@@H]1Br

conformer,shape,relative energy (eV)
1,differs in other angles,0.000
2,differs in other angles,0.022

## CP(C)c1cccc(C[C@@H]2C[C@@H]3CCC[C@H]3N2)n1

conformer,shape,relative energy (eV)
1,C1-P2-C4-C5 -136°; C7-C8-C9-C10 -101°; C8-C9-C10-C11 63°; hydrogen bond N17-H···N18 2.29 Å,0.000
2,C1-P2-C4-C5 120°; C7-C8-C9-C10 94°; C8-C9-C10-C11 -179°; hydrogen bond N17-H···N18 2.26 Å,0.037
3,C1-P2-C4-C5 142°; C7-C8-C9-C10 104°; C8-C9-C10-C11 -177°; hydrogen bond N17-H···N18 2.21 Å,0.043
4,C1-P2-C4-C5 178°; C7-C8-C9-C10 97°; C8-C9-C10-C11 -179°; hydrogen bond N17-H···N18 2.21 Å,0.060
5,C1-P2-C4-C5 134°; C7-C8-C9-C10 95°; C8-C9-C10-C11 68°,0.075

## CP(C)c1cccc(C[C@@H]2C[C@H]3CCC[C@H]3N2)n1

conformer,shape,relative energy (eV)
1,C1-P2-C4-C5 126°; C7-C8-C9-C10 97°; C8-C9-C10-C11 174°,0.000
2,C1-P2-C4-C5 169°; C7-C8-C9-C10 104°; C8-C9-C10-C11 177°; hydrogen bond N17-H···N18 2.26 Å,0.031
3,C1-P2-C4-C5 130°; C7-C8-C9-C10 -171°; C8-C9-C10-C11 175°,0.073
4,C1-P2-C4-C5 128°; C7-C8-C9-C10 117°; C8-C9-C10-C11 -63°,0.077
5,C1-P2-C4-C5 132°; C7-C8-C9-C10 -84°; C8-C9-C10-C11 -61°,0.079

## FC/C=C/C=C/C=C\S

conformer,shape,relative energy (eV)
1,F1-C2-C3-C4 -122°; C3-C4-C5-C6 178°; C5-C6-C7-C8 179°; C7-C8-S9-H18 178°,0.000
2,F1-C2-C3-C4 121°; C3-C4-C5-C6 -179°; C5-C6-C7-C8 -179°; C7-C8-S9-H18 0°,0.027
3,F1-C2-C3-C4 120°; C3-C4-C5-C6 -179°; C5-C6-C7-C8 20°; C7-C8-S9-H18 170°,0.112
4,F1-C2-C3-C4 -122°; C3-C4-C5-C6 28°; C5-C6-C7-C8 -179°; C7-C8-S9-H18 -178°,0.128
5,F1-C2-C3-C4 0°; C3-C4-C5-C6 178°; C5-C6-C7-C8 -40°; C7-C8-S9-H18 -10°,0.147

## FC/C=C/C=C\C=C\S

conformer,shape,relative energy (eV)
1,F1-C2-C3-C4 0°; C3-C4-C5-C6 180°; C5-C6-C7-C8 180°; C7-C8-S9-H18 0°,0.000
2,F1-C2-C3-C4 -122°; C3-C4-C5-C6 178°; C5-C6-C7-C8 -180°; C7-C8-S9-H18 179°,0.013
3,F1-C2-C3-C4 120°; C3-C4-C5-C6 42°; C5-C6-C7-C8 -176°; C7-C8-S9-H18 0°,0.121
4,F1-C2-C3-C4 -120°; C3-C4-C5-C6 40°; C5-C6-C7-C8 -176°; C7-C8-S9-H18 -179°,0.144

## C[Si](C)(CO)c1ncnc(NC(=O)[C@@H]2C[C@@H]3OCCC[C@@H]32)n1

conformer,shape,relative energy (eV)
1,C1-Si2-C4-O5 -59°; Si2-C4-O5-H31 -55°; C1-Si2-C6-N7 97°; N9-C10-N11-C12 177°; C10-N11-C12-O13 177°; hydrogen bond O5-H···N7 2.06 Å,0.000
2,C1-Si2-C4-O5 -61°; Si2-C4-O5-H31 -57°; C1-Si2-C6-N7 -72°; N9-C10-N11-C12 3°; C10-N11-C12-O13 -178°; hydrogen bond O5-H···N22 2.10 Å,0.070
3,C1-Si2-C4-O5 -58°; Si2-C4-O5-H31 -39°; C1-Si2-C6-N7 -130°; N9-C10-N11-C12 163°; C10-N11-C12-O13 175°; hydrogen bond O5-H···N22 2.20 Å,0.105
4,C1-Si2-C4-O5 -58°; Si2-C4-O5-H31 -55°; C1-Si2-C6-N7 95°; N9-C10-N11-C12 177°; C10-N11-C12-O13 167°; hydrogen bond O5-H···N7 2.06 Å,0.109
5,C1-Si2-C4-O5 -60°; Si2-C4-O5-H31 -55°; C1-Si2-C6-N7 98°; N9-C10-N11-C12 179°; C10-N11-C12-O13 166°; hydrogen bond O5-H···N7 2.06 Å,0.109